# Isomers, computed (gas phase, 298.15 K)

## C6H10O2 (±1.5 kJ/mol)

| isomer | ΔH relative to the lowest isomer listed (kJ/mol) |
| --- | --- |
| COCC#CCOC | 282.3 |
| CCCC(=O)C(C)=O | 1.5 |
| CC(=O)[C@@H]1C[C@@H]1CO | 74.5 |
| CCC(=O)C(=O)CC | 0.0 |
| O/C=C\OCC1CC1 | 182.1 |
| C#C[C@@H](O)[C@H](O)CC | 170.3 |

## C5H12N2O4S (±2 kJ/mol)

| isomer | ΔH relative to the lowest isomer listed (kJ/mol) |
| --- | --- |
| CC(=O)OCS(=O)(=O)NCCN | 16.3 |
| COC(=O)CNS(=O)(=O)CCN | 0.0 |
| CN(C)CS(=O)(=O)NCC(=O)O | 21.4 |

## C10H15F3O2 (±1 kJ/mol)

| isomer | ΔH relative to the lowest isomer listed (kJ/mol) |
| --- | --- |
| COC(=O)[C@@H]1CC[C@@H](C(F)(F)F)C[C@@H]1C | 6.7 |
| COC(=O)[C@@H]1CC[C@H](C(F)(F)F)C[C@H]1C | 9.3 |
| COC(=O)[C@@H]1CC[C@@H](C(F)(F)F)C[C@H]1C | 0.0 |
| COC(=O)[C@@H]1CC[C@H](C(F)(F)F)C[C@@H]1C | 6.9 |